Computed enthalpies of homolysis (isolated molecules, 298.15 K, some bonds left out, ±0.5 kcal/mol)

CC(=O)c1cnccc1C(C)C

bond: radicals formed | enthalpy of homolysis (kcal/mol)
C-C: C[CH]c1ccncc1C(C)=O + [CH3] (methyl radical) | 76.4
C-C: [CH3] (methyl radical) + CC(C)c1ccncc1[C]=O | 82.8
C-H: C[C](C)c1ccncc1C(C)=O + [H] (hydrogen atom) | 89.0
C-C: C[C]=O (acetyl radical) + CC(C)c1[c]cncc1 | 95.0
C-H: [CH2]C(=O)c1cnccc1C(C)C + [H] (hydrogen atom) | 95.6
C-C: CC(=O)c1[c]ccnc1 + C[CH]C (isopropyl radical) | 97.9
C-H: [CH2]C(C)c1ccncc1C(C)=O + [H] (hydrogen atom) | 102.0
C-H: CC(=O)c1[c]nccc1C(C)C + [H] (hydrogen atom) | 105.3
C-H: CC(=O)c1cn[c]cc1C(C)C + [H] (hydrogen atom) | 107.6
C-H: CC(=O)c1cnc[c]c1C(C)C + [H] (hydrogen atom) | 112.0

CC(=O)c1cnccc1C=O

C-C: [CH3] (methyl radical) + O=[C]c1cnccc1C=O | 84.2
C-C: CC(=O)c1[c]ccnc1 + [CH]=O (formyl radical) | 92.7
C-H: [CH2]C(=O)c1cnccc1C=O + [H] (hydrogen atom) | 95.9
C-C: C[C]=O (acetyl radical) + O=Cc1[c]cncc1 | 96.6
C-H: CC(=O)c1[c]nccc1C=O + [H] (hydrogen atom) | 106.2
C-H: CC(=O)c1cn[c]cc1C=O + [H] (hydrogen atom) | 108.1
C-H: CC(=O)c1cnc[c]c1C=O + [H] (hydrogen atom) | 115.4

CC(=O)c1cnccc1CN

C-N: [CH2]c1ccncc1C(C)=O + [NH2] (amino radical) | 75.0
C-H: CC(=O)c1cnccc1[CH]N + [H] (hydrogen atom) | 77.8
C-C: [CH3] (methyl radical) + NCc1ccncc1[C]=O | 84.4
C-C: CC(=O)c1[c]ccnc1 + [CH2]N | 94.1
C-H: [CH2]C(=O)c1cnccc1CN + [H] (hydrogen atom) | 95.9
C-C: C[C]=O (acetyl radical) + NCc1[c]cncc1 | 96.8
N-H: CC(=O)c1cnccc1C[NH] + [H] (hydrogen atom) | 99.7
C-H: CC(=O)c1[c]nccc1CN + [H] (hydrogen atom) | 105.5
C-H: CC(=O)c1cn[c]cc1CN + [H] (hydrogen atom) | 107.6
C-H: CC(=O)c1cnc[c]c1CN + [H] (hydrogen atom) | 113.1

CC(=O)c1cnccc1Cc1ccccc1

C-C: [CH3] (methyl radical) + O=[C]c1cnccc1Cc1ccccc1 | 83.6
C-H: CC(=O)c1cnccc1[CH]c1ccccc1 + [H] (hydrogen atom) | 84.3
C-C: CC(=O)c1[c]ccnc1 + [CH2]c1ccccc1 (benzyl radical) | 88.9
C-C: [CH2]c1ccncc1C(C)=O + [c]1ccccc1 (phenyl radical) | 91.7
C-H: [CH2]C(=O)c1cnccc1Cc1ccccc1 + [H] (hydrogen atom) | 95.7
C-C: C[C]=O (acetyl radical) + [c]1cnccc1Cc1ccccc1 | 96.3
C-H: CC(=O)c1[c]nccc1Cc1ccccc1 + [H] (hydrogen atom) | 105.5
C-H: CC(=O)c1cn[c]cc1Cc1ccccc1 + [H] (hydrogen atom) | 107.5
C-H: CC(=O)c1cnccc1Cc1c[c]ccc1 + [H] (hydrogen atom) | 112.5
C-H: CC(=O)c1cnccc1Cc1[c]cccc1 + [H] (hydrogen atom) | 112.9
C-H: CC(=O)c1cnccc1Cc1cc[c]cc1 + [H] (hydrogen atom) | 112.9
C-H: CC(=O)c1cnc[c]c1Cc1ccccc1 + [H] (hydrogen atom) | 113.1

CC(=O)c1cnccc1Cl

C-C: [CH3] (methyl radical) + O=[C]c1cnccc1Cl | 83.5
C-Cl: CC(=O)c1[c]ccnc1 + [Cl] (chlorine atom) | 91.6
C-H: [CH2]C(=O)c1cnccc1Cl + [H] (hydrogen atom) | 95.3
C-C: C[C]=O (acetyl radical) + Clc1[c]cncc1 | 95.4
C-H: CC(=O)c1[c]nccc1Cl + [H] (hydrogen atom) | 106.8
C-H: CC(=O)c1cn[c]cc1Cl + [H] (hydrogen atom) | 108.1
C-H: CC(=O)c1cnc[c]c1Cl + [H] (hydrogen atom) | 114.9

CC(=O)c1cnccc1F

C-C: [CH3] (methyl radical) + O=[C]c1cnccc1F | 85.8
C-H: [CH2]C(=O)c1cnccc1F + [H] (hydrogen atom) | 96.1
C-C: C[C]=O (acetyl radical) + Fc1[c]cncc1 | 98.0
C-H: CC(=O)c1cn[c]cc1F + [H] (hydrogen atom) | 108.2
C-H: CC(=O)c1[c]nccc1F + [H] (hydrogen atom) | 108.4
C-H: CC(=O)c1cnc[c]c1F + [H] (hydrogen atom) | 115.8
C-F: CC(=O)c1[c]ccnc1 + [F] (fluorine atom) | 123.6

CC(=O)c1cnccc1N

C-C: [CH3] (methyl radical) + Nc1ccncc1[C]=O | 85.6
C-H: [CH2]C(=O)c1cnccc1N + [H] (hydrogen atom) | 97.1
N-H: CC(=O)c1cnccc1[NH] + [H] (hydrogen atom) | 101.4
C-C: C[C]=O (acetyl radical) + Nc1[c]cncc1 | 103.3
C-H: CC(=O)c1[c]nccc1N + [H] (hydrogen atom) | 105.1
C-H: CC(=O)c1cn[c]cc1N + [H] (hydrogen atom) | 107.8
C-N: CC(=O)c1[c]ccnc1 + [NH2] (amino radical) | 110.7
C-H: CC(=O)c1cnc[c]c1N + [H] (hydrogen atom) | 113.9

CC(=O)c1cnccc1N(C)C

C-N: C[N]c1ccncc1C(C)=O + [CH3] (methyl radical) | 73.0
C-C: [CH3] (methyl radical) + CN(C)c1ccncc1[C]=O | 82.3
C-H: [CH2]N(C)c1ccncc1C(C)=O + [H] (hydrogen atom) | 91.4
C-C: C[C]=O (acetyl radical) + CN(C)c1[c]cncc1 | 92.2
C-N: CC(=O)c1[c]ccnc1 + C[N]C | 92.2
C-H: [CH2]C(=O)c1cnccc1N(C)C + [H] (hydrogen atom) | 95.3
C-H: CC(=O)c1[c]nccc1N(C)C + [H] (hydrogen atom) | 104.9
C-H: CC(=O)c1cn[c]cc1N(C)C + [H] (hydrogen atom) | 107.5
C-H: CC(=O)c1cnc[c]c1N(C)C + [H] (hydrogen atom) | 112.1